## Electron affinities of radicals, computed (gas phase, 298.15 K, from a machine-learned potential, ±0.02 eV)

| radical | anion | electron affinity (eV) |
| --- | --- | --- |
| COCNC(=O)[CH]OC(C)=O | COCNC(=O)[CH-]OC(C)=O | 1.771 |
| [CH2]C(=O)NC1C=N1 | [CH2-]C(=O)NC1C=N1 | 1.817 |
| C=C[C](CO)S(C)=O | C=C[C-](CO)S(C)=O | 1.952 |
| [CH2]S(=O)C(C=C)CO | C=CC(CO)S([CH2-])=O | 2.175 |
| C=C[CH]C(=O)CC=O | C=C[CH-]C(=O)CC=O | 2.257 |
| [CH2]C(=O)OCC(=O)NCOC | [CH2-]C(=O)OCC(=O)NCOC | 2.446 |
| C=CC(C[O])S(C)=O | C=CC(C[O-])S(C)=O | 2.569 |
| [NH]C(=O)C1=CC2CCC1C2 | [NH-]C(=O)C1=CC2CCC1C2 | 2.877 |
| C=CCC(=O)[CH]C=O | C=CCC(=O)[CH-]C=O | 3.003 |
| COC[N]C(=O)COC(C)=O | COC[N-]C(=O)COC(C)=O | 3.116 |
| [C]#CCC(CC(F)F)N=O | [C-]#CCC(CC(F)F)N=O | 3.487 |